## Geometry, calculated (isolated molecules, Å, at the energy minimum)

### COC(=O)[C@@H](c1cc[nH]n1)[C@H]1CO1, C8H10N2O3

Rotational constants (GHz): 1.249, 0.585, 0.487

23
COC(=O)[C@@H](c1cc[nH]n1)[C@H]1CO1 C8H10N2O3
C -0.15 2.47 -2.58
O -0.55 2.01 -1.28
C 0.06 0.89 -0.89
O 0.85 0.28 -1.57
C -0.36 0.50 0.51
C -0.80 -0.93 0.59
C -0.14 -2.10 0.14
C -0.97 -3.13 0.52
N -2.01 -2.57 1.16
N -1.94 -1.23 1.22
C 0.77 0.75 1.49
C 2.17 0.52 1.16
O 1.63 1.85 1.20
H -0.37 1.72 -3.33
H -0.73 3.38 -2.75
H 0.91 2.69 -2.58
H -1.21 1.12 0.80
H 0.78 -2.15 -0.41
H -0.89 -4.19 0.39
H -2.81 -3.03 1.56
H 0.47 0.67 2.52
H 2.44 0.18 0.17
H 2.86 0.29 1.97

### COC(=O)[C@@H](c1ccc(C#N)nn1)C(C)C, C11H13N3O2

Rotational constants (GHz): 0.974, 0.298, 0.260

29
COC(=O)[C@@H](c1ccc(C#N)nn1)C(C)C C11H13N3O2
C -2.49 2.72 -1.40
O -2.03 1.77 -0.43
C -0.81 1.28 -0.67
O -0.13 1.60 -1.61
C -0.38 0.31 0.41
C -0.10 -1.04 -0.19
C 0.81 -1.22 -1.24
C 1.02 -2.50 -1.68
C 0.30 -3.51 -1.04
C 0.47 -4.89 -1.44
N 0.65 -5.97 -1.80
N -0.56 -3.30 -0.05
N -0.76 -2.06 0.37
C 0.86 0.87 1.14
C 1.30 -0.08 2.24
C 0.55 2.25 1.72
H -1.81 3.57 -1.45
H -3.47 3.04 -1.06
H -2.55 2.26 -2.38
H -1.20 0.19 1.12
H 1.31 -0.37 -1.68
H 1.70 -2.74 -2.48
H 1.65 0.97 0.40
H 0.51 -0.22 2.98
H 2.17 0.33 2.76
H 1.57 -1.06 1.85
H -0.27 2.20 2.43
H 1.42 2.64 2.24
H 0.29 2.97 0.94

### COC(=O)[C@@H](c1ccc(Cl)c(N)c1)[P@@](C)CN, C11H16ClN2O2P

Rotational constants (GHz): 0.603, 0.220, 0.190

33
COC(=O)[C@@H](c1ccc(Cl)c(N)c1)[P@@](C)CN C11H16ClN2O2P
C -1.20 0.03 4.14
O -1.26 0.02 2.71
C -0.07 -0.16 2.11
O 0.96 -0.29 2.72
C -0.23 -0.22 0.61
C 0.83 0.53 -0.15
C 2.19 0.27 0.03
C 3.12 0.96 -0.73
C 2.71 1.89 -1.68
Cl 3.89 2.75 -2.62
C 1.35 2.16 -1.88
N 0.92 3.04 -2.87
C 0.43 1.46 -1.10
P -0.20 -2.02 0.08
C -1.77 -2.58 0.84
C -0.75 -1.78 -1.66
N -1.98 -0.99 -1.82
H -0.57 0.84 4.49
H -0.79 -0.91 4.51
H -2.22 0.16 4.47
H -1.21 0.17 0.35
H 2.52 -0.44 0.77
H 4.18 0.79 -0.61
H 0.02 3.45 -2.70
H 1.61 3.72 -3.15
H -0.63 1.63 -1.26
H -1.63 -2.72 1.91
H -2.04 -3.55 0.42
H -2.59 -1.88 0.70
H -0.81 -2.78 -2.10
H 0.06 -1.26 -2.17
H -2.79 -1.54 -1.56
H -2.10 -0.73 -2.79